Calculated bonds broken and formed (isolated molecules, 298.15 K, bond dissociation enthalpies in kJ/mol, machine-learned potential, ±2 kJ/mol)

CC(C)CC(C)(C)C1CC1 + O → CC(O)CC(C)(C)C1CC1 + C; broken C-C in CC(C)CC(C)(C)C1CC1 358.1, O-H in O 496.4; formed C-O in CC(O)CC(C)(C)C1CC1 393.1, C-H in C 438.0; ΔH 854.5 - 831.1 = 23.4 kJ/mol

CC(C)CC(C)(C)C=O + C → CCC(C)C + CC(C)C=O; broken C-C in CC(C)CC(C)(C)C=O 312.3, C-H in C 438.0; formed C-C in CCC(C)C 373.1, C-H in CC(C)C=O 358.7; ΔH 750.3 - 731.8 = 18.5 kJ/mol

CC(C)CC(C)(C)CN + Cl → CC(Cl)CC(C)(C)CN + C; broken C-C in CC(C)CC(C)(C)CN 358.1, Cl-H in Cl 431.1; formed C-Cl in CC(Cl)CC(C)(C)CN 354.6, C-H in C 438.0; ΔH 789.2 - 792.6 = -3.4 kJ/mol